Geometry (calculated, isolated molecules, Å, at the energy minimum):

31
C11H12FN5OS
H 0.2925 0.5263 -0.4728
C 1.9912 3.7635 -3.2265
N 0.6548 1.9645 -1.7019
H -3.7487 -1.5396 0.9110
S 0.0167 -0.3427 2.5998
H -0.8816 -2.4307 -0.2590
H -3.3119 -3.2414 0.6690
C 2.7164 2.8840 -2.4586
C 1.9868 1.9672 -1.6861
N 2.6628 1.0644 -0.9025
C -1.0151 -1.6225 0.4582
O 3.0335 -0.5762 0.5996
C 0.0637 2.8720 -2.4883
C -1.6828 -0.8919 2.6670
N 0.8776 -0.1631 -0.0124
C -3.2682 -2.4034 1.3616
H 3.6668 1.1308 -0.8898
H -1.5774 -0.8195 -0.0215
C 2.2150 0.0519 -0.0406
H 2.4914 4.4942 -3.8476
C -1.8123 -2.0711 1.6845
C -1.1713 -3.2488 2.2893
C 0.3303 -1.0875 0.9297
H 1.0572 -1.8803 1.0832
H 3.7963 2.8950 -2.4504
N -0.6892 -4.1971 2.7424
H -1.0179 2.8572 -2.4871
F -2.5604 0.1022 2.2542
H -1.9537 -1.1554 3.6873
H -3.8095 -2.6766 2.2655
N 0.6470 3.7747 -3.2575

Structure: C[C@@]1(C#N)C[C@@H](NC(=O)Nc2ccncn2)S[C@H]1F

31
C11H12FN5OS
H -0.5005 1.2731 -1.8314
C -0.3211 0.3554 -1.2792
H -1.5449 2.7660 2.1923
C 0.3634 -0.3930 -4.1795
C 0.9649 -0.3443 -1.7081
F -0.2403 -2.9852 -1.5903
H 1.7446 0.3813 -1.9346
C -0.6161 -1.9993 -2.4873
C 0.6371 -1.2210 -2.9208
H 1.1596 -1.5167 3.5439
H 0.0466 0.0339 0.8029
C -0.1556 0.8559 5.2953
H -0.4484 0.3089 -4.0030
C 1.7391 -2.1509 -3.1986
H -0.2599 1.1385 6.3342
C -0.5054 1.1984 2.9809
C -1.0033 1.7519 0.5585
C 0.6267 -0.6041 3.7743
O -1.5996 2.5400 -0.1493
C -0.6892 1.6398 4.2997
H 1.2588 0.1585 -4.4589
N -0.2862 0.6947 0.1077
S -1.7025 -0.8010 -1.7224
N 0.1551 0.0721 2.7198
N -1.0198 1.9437 1.9467
H -1.1209 -2.4906 -3.3168
N 0.5146 -0.2838 5.0518
H -1.2230 2.5523 4.5208
H 1.3136 -0.9818 -0.8954
H 0.0871 -1.0411 -5.0091
N 2.6255 -2.8516 -3.4439

Structure: C[C@@]1(C#N)C[C@H](NC(=O)Nc2ccncn2)S[C@@H]1F